Conformers, calculated (gas phase, atoms numbered as in the SMILES, hydrogens last, machine-learned potential, ±0.4 kJ/mol)

O=C(Nc1cccc2cnccc12)c1cccc2c1NCC2

conformer	shape	ΔE (kJ/mol)
1	O1-C2-N3-C4 4°; C2-N3-C4-C5 18°; O1-C2-C14-C15 -159°; hydrogen bond N20-H···O1 2.09 Å	0.00
2	O1-C2-N3-C4 -2°; C2-N3-C4-C5 -21°; O1-C2-C14-C15 175°; hydrogen bond N20-H···O1 2.05 Å	2.10
3	O1-C2-N3-C4 -1°; C2-N3-C4-C5 0°; O1-C2-C14-C15 -25°	3.94
4	O1-C2-N3-C4 -7°; C2-N3-C4-C5 -116°; O1-C2-C14-C15 -161°; hydrogen bond N20-H···O1 2.10 Å	5.15
5	O1-C2-N3-C4 1°; C2-N3-C4-C5 -7°; O1-C2-C14-C15 -15°	5.38

O=C(Nc1cccc2conc12)N[C@H]1CCN1

conformer	shape	ΔE (kJ/mol)
1	O1-C2-N3-C4 -7°; C2-N3-C4-C5 7°; O1-C2-N13-C14 154°; C2-N13-C14-C15 -47°; hydrogen bond N3-H···N17 1.95 Å	0.00
2	O1-C2-N3-C4 -4°; C2-N3-C4-C5 2°; O1-C2-N13-C14 -1°; C2-N13-C14-C15 111°	9.99
3	O1-C2-N3-C4 -1°; C2-N3-C4-C5 3°; O1-C2-N13-C14 161°; C2-N13-C14-C15 -179°	15.96
4	O1-C2-N3-C4 2°; C2-N3-C4-C5 1°; O1-C2-N13-C14 -7°; C2-N13-C14-C15 -166°	21.41
5	O1-C2-N3-C4 2°; C2-N3-C4-C5 -4°; O1-C2-N13-C14 13°; C2-N13-C14-C15 -171°	21.55

O=C(Nc1cccc2n[nH]cc12)N[C@H]1N[C@H]2CCC[C@@H]2O1

conformer	shape	ΔE (kJ/mol)
1	O1-C2-N3-C4 6°; C2-N3-C4-C5 6°; O1-C2-N13-C14 -143°; C2-N13-C14-N15 -67°; hydrogen bond N3-H···N15 1.99 Å	0.00
2	O1-C2-N3-C4 1°; C2-N3-C4-C5 4°; O1-C2-N13-C14 -151°; C2-N13-C14-N15 167°; hydrogen bond N3-H···O21 2.04 Å	1.42
3	O1-C2-N3-C4 -4°; C2-N3-C4-C5 -146°; O1-C2-N13-C14 -158°; C2-N13-C14-N15 170°; hydrogen bond N3-H···O21 2.06 Å	1.89
4	O1-C2-N3-C4 0°; C2-N3-C4-C5 -2°; O1-C2-N13-C14 152°; C2-N13-C14-N15 80°; hydrogen bond N3-H···N15 2.11 Å	8.02
5	O1-C2-N3-C4 1°; C2-N3-C4-C5 0°; O1-C2-N13-C14 -147°; C2-N13-C14-N15 171°; hydrogen bond N3-H···O21 1.93 Å	9.80

O=C(Nc1cccc2nc3c(nc12)CCS3)[C@H]1C[C@@H](CBr)CS1

conformer	shape	ΔE (kJ/mol)
1	O1-C2-N3-C4 -1°; C2-N3-C4-C5 1°; O1-C2-C17-C18 79°; C18-C19-C20-Br21 -179°	0.00
2	O1-C2-N3-C4 -2°; C2-N3-C4-C5 1°; O1-C2-C17-C18 81°; C18-C19-C20-Br21 -66°	1.85
3	O1-C2-N3-C4 -3°; C2-N3-C4-C5 4°; O1-C2-C17-C18 85°; C18-C19-C20-Br21 -66°	2.04
4	O1-C2-N3-C4 -4°; C2-N3-C4-C5 10°; O1-C2-C17-C18 -6°; C18-C19-C20-Br21 -178°	2.72
5	O1-C2-N3-C4 -4°; C2-N3-C4-C5 2°; O1-C2-C17-C18 -21°; C18-C19-C20-Br21 -178°	4.61

O=C(Nc1cccc2nccnc12)[C@H]1CCC[C@H]2CCOC[C@H]21

conformer	shape	ΔE (kJ/mol)
1	O1-C2-N3-C4 -3°; C2-N3-C4-C5 2°; O1-C2-C14-C15 -28°	0.00
2	O1-C2-N3-C4 -2°; C2-N3-C4-C5 2°; O1-C2-C14-C15 -176°	1.61
3	O1-C2-N3-C4 -2°; C2-N3-C4-C5 4°; O1-C2-C14-C15 -153°	3.20
4	O1-C2-N3-C4 2°; C2-N3-C4-C5 0°; O1-C2-C14-C15 -117°	3.57

O=C(Nc1cccc2nccnc12)[C@H]1CCC[C@@H]2CCOC[C@H]21

conformer	shape	ΔE (kJ/mol)
1	O1-C2-N3-C4 -2°; C2-N3-C4-C5 1°; O1-C2-C14-C15 -48°	0.00
2	O1-C2-N3-C4 -6°; C2-N3-C4-C5 6°; O1-C2-C14-C15 -36°	8.22
3	O1-C2-N3-C4 -8°; C2-N3-C4-C5 10°; O1-C2-C14-C15 -34°	9.77
4	O1-C2-N3-C4 2°; C2-N3-C4-C5 -2°; O1-C2-C14-C15 155°	12.14
5	O1-C2-N3-C4 -5°; C2-N3-C4-C5 8°; O1-C2-C14-C15 -36°	12.42